## Geometry and vibrations (computed, isolated molecules, Å, at the energy minimum)

### C=Cc1ccc([S@@](C)=O)s1, C7H8OS2

18
C=Cc1ccc([S@@](C)=O)s1 C7H8OS2
H -2.6305 0.6241 0.8417
C -1.0618 -0.8355 0.6414
C -1.7907 -2.0760 0.8390
H 3.2643 1.9745 -2.0451
C 2.3857 1.4257 -1.7145
H -2.8527 -1.9495 1.0116
C -0.6160 1.4471 0.4316
H 2.5685 0.3530 -1.7554
S 0.6414 -0.7948 0.3380
C 0.6263 0.9220 0.2253
C -1.2664 -3.3059 0.8240
H -0.2110 -3.4754 0.6561
O 1.6163 3.3118 -0.0433
S 2.0835 1.9104 -0.0089
H -1.8884 -4.1734 0.9805
H 1.5128 1.6987 -2.3027
H -0.7985 2.5104 0.4179
C -1.5829 0.4330 0.6628

Harmonic vibrations (cm^-1): 40, 66, 104, 122, 203, 208, 237, 284, 328, 359, 416, 480, 514, 565, 602, 677, 689, 696, 754, 830, 910, 918, 947, 972, 991, 1002, 1025, 1084, 1123, 1220, 1247, 1314, 1329, 1339, 1446, 1450, 1468, 1490, 1565, 1674, 3042, 3151, 3151, 3161, 3166, 3211, 3234, 3249
Zero-point energy: 3.599 eV
Entropy at 298.15 K (vibrations below 60 cm^-1 counted as 60): 429.1 J/(mol K)
Rotational constants (GHz): 2.709, 0.565, 0.495

### C#CC/C=C/S[C@@H](C=C)[C@@H]1CO1, C10H12OS

24
C#CC/C=C/S[C@@H](C=C)[C@@H]1CO1 C10H12OS
C 1.3843 -0.8700 -1.1953
H 3.0701 -0.6259 -2.5868
C -2.5369 -0.8819 2.1697
H -2.2931 -1.8223 2.6692
H -2.6966 -1.8506 0.1967
H -0.9775 0.6694 0.5077
H 1.1858 -1.0542 -0.1445
C 0.5158 0.1627 -1.8533
H 2.1239 1.1784 0.1849
C 1.5386 1.9070 -0.3585
H -0.7288 1.9071 3.8551
H 0.1572 2.3204 -1.8780
C 2.7182 -1.1641 -1.7152
C -1.8304 0.2084 2.8364
C -1.4581 -0.1689 0.0155
O 1.6199 -2.0494 -1.9569
H 1.6326 2.9402 -0.0582
C -2.2306 -1.0124 0.7013
H -3.6123 -0.7418 2.3032
H 3.4810 -1.5503 -1.0515
C 0.7353 1.5612 -1.3646
S -1.2525 -0.2900 -1.7193
H 0.6944 0.1152 -2.9302
C -1.2403 1.1118 3.3727

Harmonic vibrations (cm^-1): 26, 38, 54, 83, 91, 139, 170, 177, 216, 249, 268, 307, 324, 355, 403, 451, 548, 610, 620, 645, 656, 759, 787, 844, 856, 881, 913, 938, 960, 962, 978, 985, 1024, 1044, 1052, 1104, 1156, 1175, 1195, 1228, 1238, 1246, 1285, 1290, 1322, 1328, 1357, 1450, 1458, 1473, 1533, 1672, 1683, 2179, 3033, 3057, 3064, 3110, 3134, 3152, 3160, 3165, 3167, 3205, 3243, 3462
Zero-point energy: 5.191 eV
Entropy at 298.15 K (vibrations below 60 cm^-1 counted as 60): 489.3 J/(mol K)
Rotational constants (GHz): 1.130, 0.474, 0.430

### C#CC/C=C\S[C@@H](C=C)[C@@H]1CO1, C10H12OS

24
C#CC/C=C\S[C@@H](C=C)[C@@H]1CO1 C10H12OS
H -0.4503 -0.2104 2.6005
H -1.1596 5.1148 -2.6605
C 0.4697 1.7729 -2.3781
O -2.1400 -1.4272 2.1726
S 0.2675 -1.1183 -1.0759
H 1.3025 1.7253 -3.0844
H 2.3172 -2.1355 0.4233
H -2.3201 -0.7502 0.1738
H 1.2744 0.2462 0.6613
H -0.2302 0.9866 -2.6666
H -0.9543 -2.8068 -0.0733
C -0.6970 4.1630 -2.5805
C 0.4806 -2.3900 1.4289
H 1.4265 2.3553 -0.4699
C -1.5855 -1.0492 0.9129
C 1.8057 -2.4511 1.3223
C -0.1755 3.0797 -2.5017
C -0.4785 -1.9253 0.3683
H -0.0049 -2.7180 2.3412
C -1.4027 -0.2002 2.0848
C 0.8837 0.3510 -0.3423
H 2.4034 -2.8323 2.1372
H -1.9958 0.6984 2.1878
C 0.9633 1.5213 -0.9816

Harmonic vibrations (cm^-1): 14, 43, 62, 90, 109, 140, 150, 177, 228, 244, 284, 322, 379, 407, 485, 505, 514, 594, 645, 656, 664, 702, 747, 801, 824, 876, 930, 933, 957, 965, 976, 994, 1034, 1046, 1064, 1102, 1128, 1163, 1181, 1210, 1245, 1255, 1294, 1308, 1317, 1319, 1381, 1434, 1447, 1471, 1531, 1659, 1689, 2179, 3030, 3031, 3075, 3114, 3145, 3148, 3164, 3168, 3187, 3212, 3243, 3465
Zero-point energy: 5.198 eV
Entropy at 298.15 K (vibrations below 60 cm^-1 counted as 60): 484.3 J/(mol K)
Rotational constants (GHz): 1.342, 0.435, 0.371

### C#CC/C=C\S[C@@H](C=C)[C@H]1CO1, C10H12OS

24
C#CC/C=C\S[C@@H](C=C)[C@H]1CO1 C10H12OS
H 0.8944 -0.4067 3.3078
C -0.9694 3.1853 0.4334
H -1.1201 0.7482 -1.2289
H -1.4000 2.7338 1.3161
H -1.4862 4.0314 0.0049
C 0.1056 -2.4658 -1.8580
S 1.2478 0.3475 -0.8998
H -1.5741 -5.5862 -0.6967
C 0.1706 2.7477 -0.0995
H 0.3984 -2.5900 -2.9037
C -1.0926 -4.6997 -1.0264
O 0.5130 1.6385 2.8555
C 0.3811 0.9213 1.6266
C 1.2375 0.4125 2.6904
C -0.7969 -1.2732 -1.7161
H 1.0249 -2.3005 -1.2930
C -0.4097 -0.0668 -1.2915
H -1.8338 -1.4088 -1.9957
C -0.5402 -3.6971 -1.4025
H -0.5883 0.4553 1.4818
H 0.5825 3.2360 -0.9748
H 1.9783 1.9231 0.6547
H 2.3108 0.5265 2.6004
C 0.9665 1.5875 0.4150

Harmonic vibrations (cm^-1): 16, 43, 54, 86, 89, 134, 162, 180, 192, 247, 288, 322, 376, 392, 429, 504, 544, 582, 638, 644, 656, 704, 755, 812, 845, 876, 934, 935, 946, 965, 974, 1004, 1022, 1046, 1052, 1102, 1157, 1172, 1201, 1209, 1215, 1256, 1290, 1298, 1316, 1327, 1381, 1457, 1459, 1471, 1536, 1659, 1685, 2178, 3031, 3054, 3073, 3114, 3134, 3153, 3162, 3166, 3182, 3210, 3246, 3464
Zero-point energy: 5.196 eV
Entropy at 298.15 K (vibrations below 60 cm^-1 counted as 60): 488.5 J/(mol K)
Rotational constants (GHz): 1.301, 0.412, 0.365

### C=C(C)/C=C/C=C/C=C/N(C)C, C11H17N

29
C=C(C)/C=C/C=C/C=C/N(C)C C11H17N
C -0.0969 2.8610 0.1166
H -0.3002 5.2023 -1.5187
C 1.8873 4.2045 -0.1298
H -0.3433 -6.6249 0.1421
H -1.3544 5.0870 -0.0983
H 0.0590 6.1446 -0.0599
H -1.3979 -1.9361 0.2373
H 1.3180 -3.3287 -0.0288
H 2.1407 3.8908 -1.1505
C 0.2400 -3.2542 0.0762
C -0.3223 -2.0282 0.1310
H 1.6230 1.6342 -0.0828
C 0.5485 1.6749 0.0394
C 0.4207 -0.7965 0.0568
H -1.2367 0.4767 0.2410
H -2.3886 -5.4811 0.3286
H -1.1772 2.8701 0.2131
C -0.4871 -4.5122 0.1474
H 2.2075 5.2344 0.0099
H -2.4341 -3.9572 -0.5654
H 1.2535 -5.7027 -0.0082
H 2.4338 3.5750 0.5695
C -1.9815 -4.4738 0.2818
H 1.4978 -0.8708 -0.0573
C 0.1768 -5.6790 0.0907
N 0.4709 4.1140 0.1338
C -0.1577 0.4233 0.1220
C -0.3211 5.1914 -0.4222
H -2.2786 -3.9387 1.1845

Harmonic vibrations (cm^-1): 39, 51, 55, 110, 138, 179, 198, 215, 222, 228, 240, 263, 286, 332, 381, 398, 434, 472, 512, 516, 564, 629, 705, 821, 852, 858, 882, 884, 897, 930, 971, 1000, 1014, 1039, 1067, 1087, 1114, 1128, 1169, 1178, 1206, 1218, 1283, 1313, 1324, 1327, 1350, 1388, 1398, 1416, 1447, 1450, 1472, 1490, 1492, 1495, 1505, 1514, 1528, 1573, 1627, 1662, 1668, 1690, 2978, 2984, 3035, 3086, 3088, 3097, 3127, 3131, 3132, 3135, 3138, 3140, 3145, 3156, 3168, 3181, 3236
Zero-point energy: 6.934 eV
Entropy at 298.15 K (vibrations below 60 cm^-1 counted as 60): 490.8 J/(mol K)
Rotational constants (GHz): 3.960, 0.218, 0.208

### CC(=O)NC(=O)/C=C/CO, C6H9NO3

19
CC(=O)NC(=O)/C=C/CO C6H9NO3
C 0.1365 3.3961 -0.8156
H -0.0942 4.4552 -0.8468
O -1.7369 3.3410 0.6685
H 0.0905 2.9567 -1.8088
H -0.9118 -1.1287 0.9548
C 0.1213 0.4406 -0.2389
H 0.1104 -3.9528 -0.6750
H -0.1020 -3.2355 2.0277
H 1.1478 3.2288 -0.4528
C 0.4661 -3.3759 0.1795
O 1.0022 0.7347 -1.0188
C 0.6209 -1.9473 -0.2285
N -0.7651 1.3599 0.2982
H 1.4479 -3.7813 0.4432
O -0.4706 -3.5856 1.2144
H -1.4747 1.0159 0.9259
C -0.1203 -0.9438 0.2403
C -0.8566 2.7422 0.0931
H 1.3886 -1.7202 -0.9604

Harmonic vibrations (cm^-1): 50, 54, 96, 104, 176, 195, 206, 228, 293, 303, 346, 409, 556, 566, 607, 661, 704, 812, 837, 841, 928, 971, 1017, 1024, 1058, 1067, 1128, 1160, 1217, 1292, 1305, 1336, 1393, 1415, 1419, 1459, 1480, 1492, 1506, 1709, 1766, 1784, 3018, 3071, 3080, 3147, 3166, 3180, 3183, 3606, 3841
Zero-point energy: 4.108 eV
Entropy at 298.15 K (vibrations below 60 cm^-1 counted as 60): 435.1 J/(mol K)
Rotational constants (GHz): 3.573, 0.531, 0.466